**Geometry and vibrations, computed (isolated molecules, Å, at the energy minimum)**

**C=C(/C=C\CC)CCl, C7H11Cl**

Frequencies (harmonic, cm-1): 19, 69, 94, 162, 170, 240, 264, 353, 393, 416, 576, 630, 700, 777, 788, 809, 835, 921, 933, 952, 992, 997, 1045, 1101, 1137, 1176, 1267, 1280, 1298, 1304, 1343, 1414, 1443, 1461, 1488, 1492, 1507, 1513, 1682, 1695, 3026, 3039, 3085, 3091, 3116, 3123, 3131, 3149, 3151, 3156, 3243
Zero-point energy: 101.6 kcal/mol
Entropy at 298.15 K (vibrations below 60 cm^-1 counted as 60): 405.2 J/(mol K)
Rotational constants (GHz): 2.317, 0.957, 0.798

19
C=C(/C=C\CC)CCl
C 0.913 -1.302 1.417
C -0.152 -0.492 1.454
C -1.138 -0.379 0.369
C -0.882 -0.266 -0.940
C 0.455 -0.166 -1.605
C 0.492 0.999 -2.590
C -0.423 0.324 2.677
Cl -0.323 2.081 2.318
H 1.610 -1.342 2.243
H 1.094 -1.952 0.574
H -2.175 -0.340 0.688
H -1.738 -0.185 -1.603
H 0.664 -1.097 -2.141
H 1.238 -0.051 -0.857
H 1.454 1.053 -3.096
H 0.325 1.942 -2.072
H -0.283 0.893 -3.350
H -1.430 0.157 3.052
H 0.298 0.122 3.462

**C=C(/C=C/CC)CO, C7H12O**

Frequencies (harmonic, cm-1): 56, 89, 116, 160, 175, 237, 251, 298, 347, 418, 450, 518, 644, 717, 784, 856, 879, 920, 924, 988, 992, 995, 1054, 1072, 1098, 1157, 1210, 1272, 1317, 1336, 1354, 1361, 1367, 1414, 1425, 1457, 1490, 1506, 1513, 1518, 1657, 1706, 3027, 3031, 3039, 3073, 3095, 3116, 3120, 3133, 3144, 3159, 3234, 3839
Zero-point energy: 110.2 kcal/mol
Entropy at 298.15 K (vibrations below 60 cm^-1 counted as 60): 402.2 J/(mol K)
Rotational constants (GHz): 3.338, 1.057, 0.869

20
C=C(/C=C/CC)CO
C 0.791 -2.377 -1.563
C 0.698 -1.102 -1.152
C 0.297 -0.785 0.217
C 0.158 0.449 0.718
C -0.255 0.739 2.125
C -1.561 1.529 2.184
C 1.018 0.013 -2.109
O -0.104 0.839 -2.399
H 1.095 -2.620 -2.571
H 0.575 -3.199 -0.893
H 0.105 -1.637 0.862
H 0.314 1.306 0.072
H -0.358 -0.198 2.676
H 0.530 1.315 2.621
H -1.833 1.761 3.212
H -2.374 0.962 1.733
H -1.468 2.468 1.638
H 1.764 0.680 -1.679
H 1.433 -0.410 -3.027
H -0.824 0.264 -2.665

**C=C(/C=C\CC)CO, C7H12O**

Frequencies (harmonic, cm-1): 34, 93, 103, 159, 211, 240, 295, 304, 344, 384, 494, 551, 665, 691, 800, 812, 857, 915, 929, 969, 997, 1002, 1046, 1095, 1101, 1137, 1220, 1242, 1269, 1299, 1342, 1385, 1415, 1422, 1438, 1459, 1490, 1501, 1507, 1513, 1684, 1692, 2998, 3024, 3039, 3080, 3088, 3115, 3121, 3126, 3147, 3156, 3248, 3836
Zero-point energy: 110.2 kcal/mol
Entropy at 298.15 K (vibrations below 60 cm^-1 counted as 60): 399.4 J/(mol K)
Rotational constants (GHz): 4.566, 0.885, 0.853

20
C=C(/C=C\CC)CO
C 0.347 1.243 1.445
C 1.001 0.245 0.843
C 1.018 0.036 -0.614
C -0.025 0.096 -1.453
C -1.460 0.353 -1.113
C -2.385 -0.624 -1.834
C 1.827 -0.750 1.619
O 1.982 -0.452 2.989
H -0.194 1.980 0.870
H 0.352 1.339 2.521
H 1.982 -0.232 -1.034
H 0.176 -0.094 -2.503
H -1.723 1.374 -1.403
H -1.605 0.288 -0.035
H -2.252 -0.563 -2.914
H -3.430 -0.410 -1.613
H -2.176 -1.648 -1.529
H 2.800 -0.852 1.126
H 1.349 -1.730 1.576
H 2.417 0.400 3.054

**C=C(/C=C/CC)P(C)C, C8H15P**

Frequencies (harmonic, cm-1): 50, 60, 89, 142, 164, 184, 199, 231, 241, 273, 277, 317, 355, 418, 538, 554, 624, 693, 699, 731, 790, 831, 860, 887, 911, 921, 925, 967, 977, 996, 1052, 1096, 1150, 1262, 1278, 1312, 1316, 1327, 1335, 1361, 1413, 1440, 1466, 1472, 1478, 1485, 1490, 1506, 1513, 1624, 1696, 3028, 3028, 3031, 3036, 3074, 3112, 3116, 3118, 3118, 3121, 3130, 3132, 3134, 3137, 3236
Zero-point energy: 130.8 kcal/mol
Entropy at 298.15 K (vibrations below 60 cm^-1 counted as 60): 450.6 J/(mol K)
Rotational constants (GHz): 2.429, 0.702, 0.596

24
C=C(/C=C/CC)P(C)C
C -0.800 -0.377 -2.512
C -0.652 -0.143 -1.197
C -0.075 -1.189 -0.346
C -0.047 -1.188 0.992
C 0.563 -2.270 1.823
C 1.697 -1.742 2.699
P -1.204 1.400 -0.383
C -1.679 2.430 -1.822
C 0.441 2.151 -0.033
H -0.499 -1.329 -2.935
H -1.228 0.345 -3.191
H 0.354 -2.037 -0.874
H -0.490 -0.356 1.534
H -0.205 -2.710 2.465
H 0.930 -3.066 1.173
H 2.113 -2.531 3.324
H 2.499 -1.334 2.085
H 1.341 -0.947 3.354
H -0.897 2.476 -2.581
H -2.598 2.055 -2.269
H -1.874 3.438 -1.456
H 1.055 2.202 -0.932
H 0.963 1.564 0.720
H 0.292 3.156 0.360

**C=C(/C=C\CC)P(C)C, C8H15P**

Frequencies (harmonic, cm-1): 34, 46, 75, 136, 158, 172, 208, 219, 243, 249, 260, 339, 364, 428, 525, 581, 669, 690, 722, 755, 795, 813, 832, 878, 886, 918, 960, 962, 969, 997, 1042, 1098, 1135, 1196, 1258, 1297, 1310, 1326, 1341, 1412, 1420, 1452, 1464, 1470, 1478, 1482, 1493, 1507, 1513, 1647, 1688, 3025, 3029, 3032, 3037, 3089, 3114, 3115, 3118, 3119, 3124, 3127, 3128, 3130, 3153, 3221
Zero-point energy: 130.8 kcal/mol
Entropy at 298.15 K (vibrations below 60 cm^-1 counted as 60): 452.4 J/(mol K)
Rotational constants (GHz): 1.967, 0.845, 0.754

24
C=C(/C=C\CC)P(C)C
C 1.788 1.074 -1.435
C 0.727 0.283 -1.234
C 0.816 -0.967 -0.453
C 1.052 -1.051 0.863
C 1.244 0.090 1.812
C 0.274 0.006 2.988
P -0.880 0.827 -1.931
C -1.851 0.929 -0.371
C -1.552 -0.767 -2.557
H 1.701 1.981 -2.018
H 2.760 0.826 -1.025
H 0.640 -1.888 -0.998
H 1.081 -2.042 1.305
H 1.122 1.036 1.286
H 2.268 0.071 2.194
H -0.758 0.055 2.640
H 0.434 0.824 3.689
H 0.399 -0.931 3.530
H -1.749 0.025 0.230
H -2.902 1.079 -0.618
H -1.514 1.787 0.210
H -0.953 -1.115 -3.398
H -2.566 -0.593 -2.916
H -1.582 -1.540 -1.790

**C=C(/C=C/CCO)CC, C8H14O**

Frequencies (harmonic, cm-1): 41, 64, 106, 140, 175, 197, 230, 248, 328, 351, 389, 446, 483, 533, 629, 714, 801, 803, 845, 883, 913, 927, 965, 1001, 1022, 1033, 1086, 1096, 1101, 1136, 1208, 1223, 1279, 1312, 1329, 1337, 1360, 1377, 1381, 1413, 1431, 1452, 1480, 1501, 1504, 1518, 1521, 1657, 1700, 3002, 3036, 3042, 3043, 3086, 3092, 3106, 3120, 3124, 3135, 3143, 3148, 3234, 3796
Zero-point energy: 128.3 kcal/mol
Entropy at 298.15 K (vibrations below 60 cm^-1 counted as 60): 424.6 J/(mol K)
Rotational constants (GHz): 2.531, 0.806, 0.735

23
C=C(/C=C/CCO)CC
C -0.503 2.621 1.230
C 0.145 1.564 0.715
C -0.431 0.861 -0.432
C 0.135 -0.156 -1.098
C -0.513 -0.870 -2.241
C -0.972 -2.261 -1.817
O -1.966 -2.206 -0.810
C 1.436 1.077 1.314
C 1.255 -0.186 2.157
H -1.445 2.954 0.817
H -0.103 3.170 2.071
H -1.396 1.224 -0.772
H 1.100 -0.537 -0.778
H -1.377 -0.307 -2.597
H 0.190 -0.973 -3.071
H -0.111 -2.847 -1.477
H -1.422 -2.784 -2.658
H -1.658 -1.592 -0.137
H 2.164 0.891 0.522
H 1.849 1.869 1.939
H 0.851 -1.006 1.566
H 0.565 0.004 2.978
H 2.205 -0.510 2.578